Tautomers (calculated, gas phase, 298.15 K, ±0.7 kcal/mol)

tautomer A	tautomer B	ΔH (A to B) (kcal/mol)	ΔG (A to B) (kcal/mol)	B at equilibrium (%)
CC(C)CC(=O)N(C)Cc1ccccc1	CC(C)C=C(O)N(C)Cc1ccccc1	24.5	25.1	<1